Calculated isomers (isolated molecules, 298.15 K):

C11H23NO2S (±0.2 kcal/mol):

isomer: relative enthalpy (kcal/mol)
CO[C@@H]1CCC[C@](O)(N(C)CSC)CC1: 0.0
CO[C@@H]1CCC[C@@](O)(N(C)CSC)CC1: 1.5

C9H16O (±0.2 kcal/mol):

OC[C@@H]1C[C@H]2CCC[C@@H]1C2: 0.0
OC[C@@H]1C[C@@H]2CCC[C@H]1C2: 1.8

C10H10F2O (±0.6 kcal/mol):

CC(=O)Cc1cccc(C(F)F)c1: 0.0
O[C@@H](/C=C/c1ccc(F)cc1)CF: 20.3
Fc1ccc([C@@H](F)C[C@@H]2CO2)cc1: 33.2

C13H18O (±0.2 kcal/mol):

CC[C@@H]1CC[C@@H](Oc2ccccc2)C1: 0.0
CC[C@@H]1CC[C@H](Oc2ccccc2)C1: 0.0

C15H28N2O2 (±0.8 kcal/mol):

CO[C@]1(C=O)CC[C@@H](N[C@@H]2CC[C@H](N(C)C)C2)CC1: 0.0
CC(C)[C@@H]1CCCC[C@@H]1CC[C@]1([N+](=O)[O-])CCNC1: 26.4

C15H19F3N2O2 (±0.3 kcal/mol):

C[C@@H]([C@@H]1CCN[C@@H]2C[C@H]12)[C@H]1OC[C@@H](C(F)(F)F)c2ncoc21: 0.0
C[C@@H]([C@@H]1CCN[C@@H]2C[C@H]12)[C@@H]1OC[C@@H](C(F)(F)F)c2ncoc21: 1.4
C[C@@H]([C@@H]1CCN[C@@H]2C[C@H]12)[C@@H]1OC[C@H](C(F)(F)F)c2ncoc21: 1.6
C[C@@H]([C@@H]1CCN[C@@H]2C[C@@H]12)[C@@H]1OC[C@@H](C(F)(F)F)c2ncoc21: 28.9

C10H23N3OSi (±0.7 kcal/mol):

CC(=O)C[Si@@](C)(CNN)[C@H]1CCCNC1: 0.0
C[Si](C)(C)N(/C=N/O)C[C@H]1C[C@@H](CN)C1: 8.0

C15H21N5OS2 (±0.3 kcal/mol):

C[C@@H](Sc1ccns1)c1n[nH]c(CC[C@@H]2CC[C@@H](/C=N/O)C2)n1: 0.0
C[C@@H](Sc1ccns1)c1n[nH]c(CC[C@@H]2CC[C@H](/C=N/O)C2)n1: 2.8
C[C@@H](Sc1ccns1)c1n[nH]c(CC[C@@H]2CC[C@@H](/C=N\O)C2)n1: 3.6
C[C@@H](Sc1ccns1)c1n[nH]c(CC[C@@H]2CC[C@H](/C=N\O)C2)n1: 4.1